**Electron affinities of radicals, computed (isolated molecules, 298.15 K, ±0.4 kcal/mol)**

{"radical": "N#CC=CCC[NH]", "anion": "N#CC=CCC[NH-]", "electron_affinity_kcal_per_mol": 30.2}